Electron affinities of radicals, computed (gas phase, 298.15 K, machine-learned potential, ±0.5 kcal/mol):

| radical | anion | electron affinity (kcal/mol) |
| --- | --- | --- |
| CC(C)C1CC(C=O)C[CH]C1=O | CC(C)C1CC(C=O)C[CH-]C1=O | 43.1 |
| CC(C)[C]1CC(C=O)CCC1=O | CC(C)[C-]1CC(C=O)CCC1=O | 43.3 |
| CC(C)C1C[C](C=O)CCC1=O | CC(C)C1C[C-](C=O)CCC1=O | 47.1 |